Relaxed molecules: calculated positions (Å); atoms in the order of the SMILES, hydrogens last

**O=C(Br)Cc1ccncc1**

16
O=C(Br)Cc1ccncc1
O -2.222 -0.210 -2.428
C -1.086 -0.403 -2.169
Br 0.338 0.428 -3.230
C -0.542 -1.236 -1.032
C -0.018 -0.343 0.064
C 1.343 -0.211 0.308
C 1.762 0.634 1.330
N 0.930 1.339 2.098
C -0.375 1.211 1.850
C -0.895 0.392 0.856
H -1.368 -1.846 -0.669
H 0.250 -1.875 -1.414
H 2.068 -0.750 -0.285
H 2.818 0.748 1.541
H -1.039 1.790 2.478
H -1.965 0.331 0.703

**C=C[C@H](C=O)N/C=C/[C@@H]1CO1**

22
C=C[C@H](C=O)N/C=C/[C@@H]1CO1
C 2.915 -0.240 -0.709
C 2.172 0.641 -0.043
C 0.898 1.235 -0.585
C 1.215 2.581 -1.213
O 0.619 3.595 -0.951
N -0.117 1.410 0.408
C -0.928 0.355 0.774
C -0.720 -0.940 0.501
C -1.649 -1.987 0.980
C -2.982 -2.185 0.399
O -2.819 -1.545 1.667
H 2.603 -0.621 -1.673
H 3.845 -0.610 -0.305
H 2.475 1.008 0.931
H 0.551 0.598 -1.416
H 2.041 2.566 -1.942
H -0.549 2.320 0.381
H -1.790 0.636 1.364
H 0.153 -1.276 -0.043
H -1.187 -2.858 1.436
H -3.455 -3.159 0.441
H -3.293 -1.528 -0.403

**C[S@](=O)C[C@H](O)F**

14
C[S@](=O)C[C@H](O)F
C 0.923 -0.880 -1.453
S -0.763 -0.867 -0.844
O -1.411 0.353 -1.417
C -0.464 -0.514 0.909
C -0.050 0.917 1.233
O -0.899 1.865 0.754
F 1.242 1.108 0.732
H 1.471 -1.678 -0.956
H 1.386 0.085 -1.278
H 0.845 -1.090 -2.516
H -1.416 -0.717 1.398
H 0.277 -1.227 1.268
H 0.034 1.049 2.310
H -1.174 1.599 -0.142

**CC(=O)O/C=C(/O)CC=O**

18
CC(=O)O/C=C(/O)CC=O
C -2.913 0.243 1.580
C -2.373 0.259 0.183
O -2.994 0.506 -0.812
O -1.048 -0.049 0.189
C -0.409 -0.067 -1.042
C 0.901 -0.301 -1.086
O 1.503 -0.432 -2.306
C 1.753 -0.519 0.123
C 3.039 0.262 0.117
O 3.480 0.846 -0.847
H -3.976 0.448 1.555
H -2.726 -0.727 2.036
H -2.401 0.996 2.176
H -1.025 0.086 -1.911
H 2.338 0.051 -2.254
H 2.043 -1.575 0.198
H 1.204 -0.286 1.035
H 3.601 0.259 1.064

**CC(C)[C@H](N)CC(N)=O**

23
CC(C)[C@H](N)CC(N)=O
C 0.647 1.647 -1.505
C 0.606 0.682 -0.324
C 2.020 0.227 0.023
C -0.296 -0.520 -0.621
N -1.674 -0.073 -0.875
C -0.320 -1.549 0.515
C -0.575 -0.977 1.900
N -1.703 -0.230 2.016
O 0.169 -1.208 2.836
H 1.349 2.457 -1.307
H -0.320 2.107 -1.707
H 0.980 1.133 -2.409
H 0.187 1.208 0.539
H 2.441 -0.371 -0.790
H 2.667 1.092 0.165
H 2.048 -0.363 0.936
H 0.128 -1.027 -1.499
H -2.231 -0.858 -1.193
H -1.694 0.610 -1.620
H -1.096 -2.288 0.300
H 0.626 -2.078 0.567
H -1.834 0.258 2.884
H -2.127 0.118 1.167

**[N-]=[N+]=NC(=O)CC(=O)OCC(F)(F)F**

18
[N-]=[N+]=NC(=O)CC(=O)OCC(F)(F)F
N -3.137 1.378 -3.860
N -2.859 1.438 -2.775
N -2.653 1.538 -1.542
C -1.322 1.186 -1.205
O -0.489 0.829 -1.996
C -1.098 1.329 0.281
C 0.307 0.922 0.624
O 1.233 1.668 0.769
O 0.399 -0.417 0.735
C 1.722 -0.889 0.941
C 1.626 -2.380 1.140
F 1.095 -2.994 0.086
F 0.892 -2.693 2.207
F 2.854 -2.874 1.328
H -1.826 0.712 0.805
H -1.253 2.368 0.562
H 2.343 -0.681 0.074
H 2.167 -0.438 1.826